Computed conformers (gas phase, atoms numbered as in the SMILES, hydrogens last, ±0.4 kJ/mol)

COc1ccc(C#N)nc1:

conformer: shape | energy above the lowest (kJ/mol)
- 1: C1-O2-C3-C4 -1° | 0.0
- 2: C1-O2-C3-C4 -180° | 0.4

CCC[P@@H]C(F)F:

- 1: C1-C2-C3-P4 178°; C2-C3-P4-C5 82°; C3-P4-C5-F6 -78° | 0.0
- 2: C1-C2-C3-P4 -177°; C2-C3-P4-C5 -169°; C3-P4-C5-F6 -71° | 0.3
- 3: C1-C2-C3-P4 68°; C2-C3-P4-C5 88°; C3-P4-C5-F6 -75° | 2.3
- 4: C1-C2-C3-P4 66°; C2-C3-P4-C5 88°; C3-P4-C5-F6 168° | 3.2
- 5: C1-C2-C3-P4 -63°; C2-C3-P4-C5 96°; C3-P4-C5-F6 46° | 3.3

COC[C@@H](CCCl)C(=O)O:

- 1: C1-O2-C3-C4 -177°; O2-C3-C4-C5 -63°; C3-C4-C5-C6 -167°; C4-C5-C6-Cl7 64°; C3-C4-C8-O9 -125° | 0.0
- 2: C1-O2-C3-C4 -176°; O2-C3-C4-C5 -57°; C3-C4-C5-C6 -51°; C4-C5-C6-Cl7 -58°; C3-C4-C8-O9 -129° | 2.0
- 3: C1-O2-C3-C4 -179°; O2-C3-C4-C5 62°; C3-C4-C5-C6 -176°; C4-C5-C6-Cl7 61°; C3-C4-C8-O9 -107° | 4.2
- 4: C1-O2-C3-C4 -175°; O2-C3-C4-C5 -60°; C3-C4-C5-C6 -164°; C4-C5-C6-Cl7 63°; C3-C4-C8-O9 54° | 6.0
- 5: C1-O2-C3-C4 -83°; O2-C3-C4-C5 172°; C3-C4-C5-C6 -160°; C4-C5-C6-Cl7 65°; C3-C4-C8-O9 -137°; hydrogen bond O10-H···O2 1.78 Å | 7.0

CC(C)[C@H]1C[C@@H]2C[C@@H](OC(=O)c3cccc([N+](=O)[O-])c3)C[C@H]2C1:

- 1: C1-C2-C4-C5 65°; C7-C8-O9-C10 -169°; C8-O9-C10-O11 1°; O9-C10-C12-C13 -177°; C15-C16-N17-O18 -1° | 0.0
- 2: C1-C2-C4-C5 -174°; C7-C8-O9-C10 -79°; C8-O9-C10-O11 0°; O9-C10-C12-C13 179°; C15-C16-N17-O18 -2° | 0.0
- 3: C1-C2-C4-C5 64°; C7-C8-O9-C10 -169°; C8-O9-C10-O11 0°; O9-C10-C12-C13 2°; C15-C16-N17-O18 -178° | 2.0
- 4: C1-C2-C4-C5 71°; C7-C8-O9-C10 -169°; C8-O9-C10-O11 1°; O9-C10-C12-C13 -179°; C15-C16-N17-O18 -1° | 2.2
- 5: C1-C2-C4-C5 -54°; C7-C8-O9-C10 -169°; C8-O9-C10-O11 0°; O9-C10-C12-C13 -179°; C15-C16-N17-O18 0° | 2.3

CC(C)[C@H]1C[C@@H]2C[C@H](OC(=O)c3cccc([N+](=O)[O-])c3)C[C@H]2C1:

- 1: C1-C2-C4-C5 64°; C7-C8-O9-C10 74°; C8-O9-C10-O11 1°; O9-C10-C12-C13 -180°; C15-C16-N17-O18 180° | 0.0
- 2: C1-C2-C4-C5 -174°; C7-C8-O9-C10 164°; C8-O9-C10-O11 0°; O9-C10-C12-C13 179°; C15-C16-N17-O18 -2° | 0.1
- 3: C1-C2-C4-C5 -173°; C7-C8-O9-C10 75°; C8-O9-C10-O11 0°; O9-C10-C12-C13 4°; C15-C16-N17-O18 -180° | 2.1
- 4: C1-C2-C4-C5 71°; C7-C8-O9-C10 75°; C8-O9-C10-O11 1°; O9-C10-C12-C13 -179°; C15-C16-N17-O18 -1° | 2.4